**Calculated enthalpies of homolysis (isolated molecules, 298.15 K, some bonds left out, machine-learned potential, ±0.02 eV)**

C#CC1C(=O)NC(=O)C1CF:

bond	radicals formed	enthalpy of homolysis (eV)
C-H	C#C[C]1C(=O)NC(=O)C1CF + hydrogen atom, [H]	3.635
C-C	C#CC1[CH]C(=O)NC1=O + [CH2]F	3.815
C-H	C#CC1[C](CF)C(=O)NC1=O + hydrogen atom, [H]	4.118
C-H	C#CC1C(=O)NC(=O)C1[CH]F + hydrogen atom, [H]	4.385
C-F	C#CC1C(=O)NC(=O)C1[CH2] + fluorine atom, [F]	4.894
C-C	[C]#C + O=C1[CH]C(CF)C(=O)N1	5.105
N-H	C#CC1C(=O)[N]C(=O)C1CF + hydrogen atom, [H]	5.328
C-H	[C]#CC1C(=O)NC(=O)C1CF + hydrogen atom, [H]	5.811

C#CC1C(=O)NC(=O)C1OC:

bond	radicals formed	enthalpy of homolysis (eV)
C-O	C#CC1[CH]C(=O)NC1=O + methoxy radical, C[O]	3.454
C-H	C#C[C]1C(=O)NC(=O)C1OC + hydrogen atom, [H]	3.669
C-O	C#CC1C(=O)NC(=O)C1[O] + methyl radical, [CH3]	3.715
C-H	C#CC1[C](OC)C(=O)NC1=O + hydrogen atom, [H]	3.737
C-H	C#CC1C(=O)NC(=O)C1O[CH2] + hydrogen atom, [H]	4.243
C-C	[C]#C + COC1[CH]C(=O)NC1=O	5.110
C-H	[C]#CC1C(=O)NC(=O)C1OC + hydrogen atom, [H]	5.812

C#CC1C(=O)NC(=O)C1[SiH3]:

bond	radicals formed	enthalpy of homolysis (eV)
C-H	C#C[C]1C(=O)NC(=O)C1[SiH3] + hydrogen atom, [H]	3.495
C-Si	C#CC1[CH]C(=O)NC1=O + [SiH3]	3.550
C-H	C#CC1[C]([SiH3])C(=O)NC1=O + hydrogen atom, [H]	4.021
Si-H	C#CC1C(=O)NC(=O)C1[SiH2] + hydrogen atom, [H]	4.026
C-C	[C]#C + O=C1[CH]C([SiH3])C(=O)N1	4.929
N-H	C#CC1C(=O)[N]C(=O)C1[SiH3] + hydrogen atom, [H]	5.327
C-H	[C]#CC1C(=O)NC(=O)C1[SiH3] + hydrogen atom, [H]	5.817